## Geometry (calculated, gas phase, Å, at the energy minimum)

### C=C(C)/C=C/C=C/C=C/[Si](C)(C)C, C12H20Si

33
C12H20Si
C 2.5158 -4.4419 3.8003
C 2.5139 -3.1641 3.3862
C 3.4784 -2.1591 3.9438
C 1.5622 -2.7342 2.3725
C 1.4642 -1.4825 1.8793
C 0.5070 -1.1022 0.8694
C 0.3981 0.1463 0.3691
C -0.5582 0.5184 -0.6514
C -0.6776 1.7565 -1.1724
Si -1.8904 2.2262 -2.5016
C -0.9528 2.8446 -3.9958
C -3.0032 3.5899 -1.8725
C -2.9116 0.7322 -2.9638
H 3.2129 -4.7894 4.5495
H 1.8187 -5.1606 3.3916
H 4.1262 -2.6198 4.6858
H 2.9497 -1.3294 4.4144
H 4.1029 -1.7402 3.1539
H 0.8863 -3.4950 1.9945
H 2.1275 -0.7055 2.2428
H -0.1569 -1.8772 0.4982
H 1.0590 0.9252 0.7370
H -1.2074 -0.2791 -1.0044
H -0.0000 2.5138 -0.7785
H -1.6368 3.1593 -4.7857
H -0.3031 2.0678 -4.4005
H -0.3274 3.7005 -3.7374
H -2.4211 4.4590 -1.5627
H -3.5868 3.2564 -1.0138
H -3.6986 3.9155 -2.6479
H -3.4623 0.3423 -2.1068
H -2.2889 -0.0706 -3.3607
H -3.6396 0.9970 -3.7325

Rotational constants (GHz): 2.216, 0.160, 0.157

### C=C(C)/C=C/C=C\C=C/[Si](C)(C)C, C12H20Si

33
C12H20Si
C 1.0785 1.0991 5.8297
C 1.0576 0.4127 4.6756
C 1.6045 -0.9816 4.5835
C 0.4949 1.0246 3.4806
C 0.4209 0.4355 2.2695
C -0.1519 1.0962 1.1195
C -0.2673 0.5825 -0.1273
C 0.1668 -0.7345 -0.5477
C 0.0364 -1.2225 -1.8003
Si -0.7084 -0.3902 -3.3019
C 0.2321 1.1655 -3.7411
C -2.5105 0.0191 -3.0154
C -0.5697 -1.6106 -4.7091
H 0.6821 2.1037 5.8874
H 1.4899 0.6699 6.7320
H 0.8330 -1.6825 4.2623
H 2.4152 -1.0345 3.8557
H 1.9866 -1.3089 5.5472
H 0.1102 2.0336 3.5931
H 0.8021 -0.5699 2.1487
H -0.5224 2.1012 1.2885
H -0.7249 1.2094 -0.8829
H 0.6275 -1.3604 0.2088
H 0.4152 -2.2312 -1.9502
H 1.2915 0.9500 -3.8841
H -0.1517 1.5958 -4.6678
H 0.1519 1.9244 -2.9624
H -2.6410 0.7432 -2.2108
H -3.0731 -0.8760 -2.7482
H -2.9561 0.4391 -3.9191
H -0.9879 -1.2003 -5.6292
H -1.1049 -2.5337 -4.4818
H 0.4727 -1.8686 -4.9026

Rotational constants (GHz): 1.985, 0.197, 0.190

### C=C(C)/C=C/C=C/C=C/c1ccc(F)cc1, C15H15F

31
C15H15F
C 6.1358 0.2210 1.4356
C 5.0908 -0.4802 0.9663
C 5.2378 -1.9091 0.5333
C 3.7828 0.1499 0.8686
C 2.6624 -0.4509 0.4175
C 1.3838 0.2098 0.3426
C 0.2577 -0.3870 -0.1045
C -1.0245 0.2666 -0.1705
C -2.1404 -0.3466 -0.6114
C -3.4796 0.2300 -0.7022
C -3.7549 1.5750 -0.4212
C -5.0437 2.0771 -0.5095
C -6.0674 1.2229 -0.8857
F -7.3167 1.7082 -0.9710
C -5.8426 -0.1080 -1.1773
C -4.5441 -0.5931 -1.0838
H 6.0218 1.2514 1.7437
H 7.1182 -0.2216 1.5193
H 4.5753 -2.5603 1.1047
H 6.2607 -2.2498 0.6741
H 4.9779 -2.0245 -0.5197
H 3.7231 1.1852 1.1894
H 2.6993 -1.4842 0.0908
H 1.3382 1.2439 0.6701
H 0.3048 -1.4209 -0.4323
H -1.0623 1.2970 0.1654
H -2.0577 -1.3820 -0.9265
H -2.9556 2.2430 -0.1342
H -5.2634 3.1122 -0.2950
H -6.6666 -0.7415 -1.4692
H -4.3509 -1.6337 -1.3076

Rotational constants (GHz): 2.891, 0.113, 0.109